# Geometry (computed, isolated molecules, Å, at the energy minimum)

18
C9H6FNO
C 0.4083 0.2262 0.0030
C 0.6700 0.0084 -2.2650
C 1.7240 0.6616 -1.7100
N 1.5941 0.8061 -0.3582
C 0.4966 0.6455 2.4515
H -1.8691 -0.6453 2.3234
C -1.4365 -0.9327 -1.0398
C -1.3994 -0.5398 1.3541
F 2.8068 1.1500 -2.2857
C -2.0236 -1.0537 0.2142
C -0.1702 0.1105 1.2691
O 1.5709 1.2196 2.4187
H -0.0324 0.5002 3.4077
H -2.9759 -1.5542 0.3101
H -1.9308 -1.3380 -1.9118
C -0.2032 -0.2862 -1.1621
H 2.2290 1.2475 0.2859
H 0.5414 -0.2255 -3.3054
SMILES: O=Cc1cccc2cc(F)[nH]c12

19
C9H7NO2
O -1.6979 -1.8925 -1.8984
H -3.2263 -0.6502 -1.4680
H 0.4636 -1.9982 -1.3105
C 0.1136 1.6517 1.2342
C -1.9812 1.0641 0.1605
C 2.0198 -1.0879 -0.1689
C 2.0607 0.0115 0.6430
N 0.7670 -1.2705 -0.6852
C -2.1650 -0.9184 -1.3345
H 3.7781 -1.7676 -0.0938
H -3.0294 1.2685 -0.0153
H -1.7121 2.7471 1.4624
H 0.6769 2.3080 1.8834
C 0.7313 0.5544 0.6298
O 2.9551 -1.9842 -0.5362
C -1.3963 -0.0407 -0.4592
C -1.2352 1.8976 0.9955
H 2.9206 0.3822 1.1728
C -0.0433 -0.2751 -0.2116
SMILES: O=Cc1cccc2cc(O)[nH]c12